**Conformers, calculated (gas phase, atoms numbered as in the SMILES, hydrogens last, ±0.1 kcal/mol)**

CS[C@@H](N)C(=O)NCCO

| conformer | shape | ΔE (kcal/mol) |
| --- | --- | --- |
| 1 | C1-S2-C3-N4 -60°; S2-C3-N4-H15 -86°; S2-C3-C5-O6 -141°; C3-C5-N7-C8 -178°; C5-N7-C8-C9 84°; hydrogen bond O10-H···O6 2.12 Å | 0.00 |
| 2 | C1-S2-C3-N4 -57°; S2-C3-N4-H15 -40°; S2-C3-C5-O6 -94°; C3-C5-N7-C8 -156°; C5-N7-C8-C9 70° | 0.22 |
| 3 | C1-S2-C3-N4 -69°; S2-C3-N4-H15 -160°; S2-C3-C5-O6 74°; C3-C5-N7-C8 177°; C5-N7-C8-C9 -83°; hydrogen bond O10-H···O6 2.02 Å | 0.84 |
| 4 | C1-S2-C3-N4 166°; S2-C3-N4-H15 42°; S2-C3-C5-O6 54°; C3-C5-N7-C8 -174°; C5-N7-C8-C9 -63°; hydrogen bond N7-H···N4 2.12 Å; hydrogen bond O10-H···O6 1.85 Å | 1.63 |
| 5 | C1-S2-C3-N4 65°; S2-C3-N4-H15 174°; S2-C3-C5-O6 -142°; C3-C5-N7-C8 172°; C5-N7-C8-C9 -89° | 3.10 |

CS[C@@H](N)C(=O)NCCc1ccccc1

| conformer | shape | ΔE (kcal/mol) |
| --- | --- | --- |
| 1 | C1-S2-C3-N4 -58°; S2-C3-N4-H20 154°; S2-C3-C5-O6 -146°; C3-C5-N7-C8 179°; C5-N7-C8-C9 122°; hydrogen bond N4-H···O6 2.13 Å | 0.00 |
| 2 | C1-S2-C3-N4 164°; S2-C3-N4-H20 -66°; S2-C3-C5-O6 40°; C3-C5-N7-C8 168°; C5-N7-C8-C9 -65°; hydrogen bond N7-H···N4 2.12 Å | 0.30 |
| 3 | C1-S2-C3-N4 -59°; S2-C3-N4-H20 -84°; S2-C3-C5-O6 -146°; C3-C5-N7-C8 -179°; C5-N7-C8-C9 82°; hydrogen bond N4-H···O6 2.14 Å | 0.35 |
| 4 | C1-S2-C3-N4 -66°; S2-C3-N4-H20 89°; S2-C3-C5-O6 -102°; C3-C5-N7-C8 -170°; C5-N7-C8-C9 76° | 0.62 |
| 5 | C1-S2-C3-N4 65°; S2-C3-N4-H20 176°; S2-C3-C5-O6 -136°; C3-C5-N7-C8 -178°; C5-N7-C8-C9 78° | 0.85 |

CS[C@@H](N)C(=O)NCCl

| conformer | shape | ΔE (kcal/mol) |
| --- | --- | --- |
| 1 | C1-S2-C3-N4 -61°; S2-C3-N4-H14 -84°; S2-C3-C5-O6 -141°; C3-C5-N7-C8 -174°; C5-N7-C8-Cl9 87° | 0.00 |
| 2 | C1-S2-C3-N4 -59°; S2-C3-N4-H14 158°; S2-C3-C5-O6 -150°; C3-C5-N7-C8 167°; C5-N7-C8-Cl9 -91° | 0.75 |

CS[C@@H](N)C(=O)NCN(C)C

| conformer | shape | ΔE (kcal/mol) |
| --- | --- | --- |
| 1 | C1-S2-C3-N4 164°; S2-C3-N4-H16 -171°; S2-C3-C5-O6 86°; C3-C5-N7-C8 176°; C5-N7-C8-N9 111° | 0.00 |
| 2 | C1-S2-C3-N4 167°; S2-C3-N4-H16 -73°; S2-C3-C5-O6 52°; C3-C5-N7-C8 178°; C5-N7-C8-N9 -109° | 0.17 |
| 3 | C1-S2-C3-N4 -64°; S2-C3-N4-H16 -39°; S2-C3-C5-O6 -96°; C3-C5-N7-C8 0°; C5-N7-C8-N9 73° | 0.19 |
| 4 | C1-S2-C3-N4 66°; S2-C3-N4-H16 60°; S2-C3-C5-O6 -141°; C3-C5-N7-C8 174°; C5-N7-C8-N9 -108° | 0.22 |